**Computed proton affinities (isolated molecules, 298.15 K, ±0.5 kcal/mol)**

Oc1cnc(O)nn1

ion formed: atom | proton affinity (kcal/mol)
Oc1cnc(O)[nH+]n1: N | 211.7
Oc1ncc(O)[nH+]n1: N | 203.7
Oc1c[nH+]c(O)nn1: N | 199.9
Oc1cnc([OH2+])nn1: O | 167.5

CC(C)(C)c1ccncc1C1CC1

CC(C)(C)c1cc[nH+]cc1C1CC1: N | 232.3

C#CC(CCC)CCC(C)=O

C#CC(CCC)CCC(C)=[OH+]: O | 202.6

CC(=O)Nc1ccc(C#N)nc1

CC(=O)Nc1ccc(C#N)[nH+]c1: N | 214.1
CC(=[OH+])Nc1ccc(C#N)nc1: O | 198.6
CC(=O)Nc1ccc(C#[NH+])nc1: N | 197.2

Cc1nccc(C=O)n1

Cc1nccc(C=O)[nH+]1: N | 214.0
Cc1nc(C=O)cc[nH+]1: N | 212.4
Cc1nccc(C=[OH+])n1: O | 193.9

CS(=O)(=O)CC(=O)OC(=O)CCC(=O)O

CS(=O)(=O)CC(=O)OC(=O)CCC(O)=[OH+]: O | 204.2
CS(=O)(=[OH+])CC(=O)OC(=O)CCC(=O)O: O | 203.7
CS(=O)(=O)CC(=O)OC(=[OH+])CCC(=O)O: O | 200.4
CS(=O)(=O)CC(=[OH+])OC(=O)CCC(=O)O: O | 198.1
CS(=O)(=O)CC(=O)OC(=O)CCC(=O)[OH2+]: O | 189.4

CC(=O)Oc1ccc2ccc(N)cc2n1

CC(=O)Oc1ccc2ccc(N)cc2[nH+]1: N | 236.6
CC(=O)Oc1ccc2ccc([NH3+])cc2n1: N | 210.1
CC(=O)[OH+]c1ccc2ccc(N)cc2n1: O | 190.0

NCC1(N)CCOCO1

NC1(C[NH3+])CCOCO1: N | 223.9

N=CC=CCO

[NH2+]=CC=CCO: N | 226.6

C=CC(SC=CN)c1ccc([N+](=O)[O-])cc1

C=CC(SC=C[NH3+])c1ccc([N+](=O)[O-])cc1: N | 209.5
C=CC([SH+]C=CN)c1ccc([N+](=O)[O-])cc1: S | 205.6

COC1CCC(=O)C(Br)C1

COC1CCC(=[OH+])C(Br)C1: O | 202.7
C[OH+]C1CCC(=O)C(Br)C1: O | 197.1